## Calculated bond dissociation enthalpies (gas phase, 298.15 K, machine-learned potential, ±2 kJ/mol)

### NCNS(=O)(=O)CC1CC1

bond: radicals formed | bond dissociation enthalpy (kJ/mol)
C-H: NCNS(=O)(=O)CC1[CH]C1 + hydrogen atom, [H] | 456
C-H: NCNS(=O)(=O)C[C]1CC1 + hydrogen atom, [H] | 450
C-C: [CH2]S(=O)(=O)NCN + [CH]1CC1 | 430
N-H: [NH]CNS(=O)(=O)CC1CC1 + hydrogen atom, [H] | 429
N-H: NC[N]S(=O)(=O)CC1CC1 + hydrogen atom, [H] | 425
C-H: NCNS(=O)(=O)[CH]C1CC1 + hydrogen atom, [H] | 407
C-H: N[CH]NS(=O)(=O)CC1CC1 + hydrogen atom, [H] | 394
C-N: amino radical, [NH2] + [CH2]NS(=O)(=O)CC1CC1 | 357
C-N: [CH2]N + [NH]S(=O)(=O)CC1CC1 | 356
N-S: [NH]CN + O=[S](=O)CC1CC1 | 312
C-S: NCN[S](=O)=O + [CH2]C1CC1 | 301

### NCNS(=O)(=O)CC=O

N-H: NC[N]S(=O)(=O)CC=O + hydrogen atom, [H] | 432
N-H: [NH]CNS(=O)(=O)CC=O + hydrogen atom, [H] | 420
C-H: NCNS(=O)(=O)[CH]C=O + hydrogen atom, [H] | 400
C-H: N[CH]NS(=O)(=O)CC=O + hydrogen atom, [H] | 382
C-H: NCNS(=O)(=O)C[C]=O + hydrogen atom, [H] | 375
C-N: [CH2]N + [NH]S(=O)(=O)CC=O | 362
C-N: amino radical, [NH2] + [CH2]NS(=O)(=O)CC=O | 355
C-C: [CH2]S(=O)(=O)NCN + formyl radical, [CH]=O | 353
N-S: [NH]CN + O=CC[S](=O)=O | 321
C-S: NCN[S](=O)=O + [CH2]C=O | 269

### NCNS(=O)(=O)CF

C-F: [CH2]S(=O)(=O)NCN + fluorine atom, [F] | 462
N-H: NC[N]S(=O)(=O)CF + hydrogen atom, [H] | 432
N-H: [NH]CNS(=O)(=O)CF + hydrogen atom, [H] | 432
C-H: NCNS(=O)(=O)[CH]F + hydrogen atom, [H] | 422
C-H: N[CH]NS(=O)(=O)CF + hydrogen atom, [H] | 390
C-N: [CH2]N + [NH]S(=O)(=O)CF | 371
C-N: amino radical, [NH2] + [CH2]NS(=O)(=O)CF | 357
N-S: [NH]CN + O=[S](=O)CF | 322
C-S: NCN[S](=O)=O + [CH2]F | 295

### NCNS(=O)(=O)C[N+](=O)[O-]

N-H: NC[N]S(=O)(=O)C[N+](=O)[O-] + hydrogen atom, [H] | 442
N-H: [NH]CNS(=O)(=O)C[N+](=O)[O-] + hydrogen atom, [H] | 423
C-H: NCNS(=O)(=O)[CH][N+](=O)[O-] + hydrogen atom, [H] | 421
C-H: N[CH]NS(=O)(=O)C[N+](=O)[O-] + hydrogen atom, [H] | 386
C-N: [CH2]N + [NH]S(=O)(=O)C[N+](=O)[O-] | 379
C-N: amino radical, [NH2] + [CH2]NS(=O)(=O)C[N+](=O)[O-] | 359
N-S: [NH]CN + O=[N+]([O-])C[S](=O)=O | 333
C-S: NCN[S](=O)=O + [CH2][N+](=O)[O-] | 283
C-N: [CH2]S(=O)(=O)NCN + O=[N+][O-] | 243